Computed bond strengths (isolated molecules, 298.15 K, some bonds left out, ±0.6 kcal/mol)

**C#Cc1ccc2nc(SC)[nH]c2c1**

bond: radicals formed | bond dissociation enthalpy (kcal/mol)
C-S: C#Cc1ccc2nc([S])[nH]c2c1 + [CH3] | 67.7
C-S: C#Cc1ccc2n[c][nH]c2c1 + C[S] | 92.5
N-H: C#Cc1ccc2c(c1)[N]C(SC)=N2 + [H] | 93.2
C-H: C#Cc1ccc2nc(S[CH2])[nH]c2c1 + [H] | 96.0
C-H: C#Cc1[c]cc2nc(SC)[nH]c2c1 + [H] | 114.3
C-H: C#Cc1c[c]c2nc(SC)[nH]c2c1 + [H] | 114.7
C-H: C#Cc1[c]c2[nH]c(SC)nc2cc1 + [H] | 114.8
C-H: [C]#Cc1ccc2nc(SC)[nH]c2c1 + [H] | 128.3
C-C: [C]#C + CSc1nc2cc[c]cc2[nH]1 | 140.4

**NC(CO)C(=O)NCC(F)(F)F**

C-C: N[CH]C(=O)NCC(F)(F)F + [CH2]O | 77.8
C-N: [NH2] + O=C([CH]CO)NCC(F)(F)F | 85.5
C-C: N[CH]CO + O=[C]NCC(F)(F)F | 86.5
C-H: N[C](CO)C(=O)NCC(F)(F)F + [H] | 87.5
C-C: [CH2]NC(=O)C(N)CO + F[C](F)F | 92.4
C-H: NC([CH]O)C(=O)NCC(F)(F)F + [H] | 93.7
C-O: [CH2]C(N)C(=O)NCC(F)(F)F + [OH] | 97.5
C-H: NC(CO)C(=O)N[CH]C(F)(F)F + [H] | 97.8
C-N: [NH]C(=O)C(N)CO + [CH2]C(F)(F)F | 100.5
C-N: NC([C]=O)CO + [NH]CC(F)(F)F | 100.8
N-H: [NH]C(CO)C(=O)NCC(F)(F)F + [H] | 101.7
O-H: NC(C[O])C(=O)NCC(F)(F)F + [H] | 107.5
N-H: NC(CO)C(=O)[N]CC(F)(F)F + [H] | 112.2
C-F: NC(CO)C(=O)NC[C](F)F + [F] | 128.2

**CC(=O)CNC(=O)c1cccc(C#N)c1**

C-C: C[C]=O + [CH2]NC(=O)c1cccc(C#N)c1 | 78.5
C-C: [CH3] + N#Cc1cccc(C(=O)NC[C]=O)c1 | 88.3
C-N: [CH2]C(C)=O + N#Cc1cccc(C([NH])=O)c1 | 91.1
C-H: [CH2]C(=O)CNC(=O)c1cccc(C#N)c1 + [H] | 96.4
C-N: CC(=O)C[NH] + N#Cc1cccc([C]=O)c1 | 98.7
C-C: CC(=O)CN[C]=O + N#Cc1c[c]ccc1 | 102.0
N-H: CC(=O)C[N]C(=O)c1cccc(C#N)c1 + [H] | 108.7
C-H: CC(=O)CNC(=O)c1[c]ccc(C#N)c1 + [H] | 111.7
C-H: CC(=O)CNC(=O)c1[c]c(C#N)ccc1 + [H] | 113.1
C-H: CC(=O)CNC(=O)c1c[c]cc(C#N)c1 + [H] | 113.5
C-H: CC(=O)CNC(=O)c1cc[c]c(C#N)c1 + [H] | 114.7
C-C: CC(=O)CNC(=O)c1c[c]ccc1 + [C]#N | 133.0

**CC(Br)CBr**

C-Br: C[CH]CBr + [Br] | 67.5
C-Br: [CH2]C(C)Br + [Br] | 68.8
C-C: [CH3] + Br[CH]CBr | 88.5
C-C: C[CH]Br + [CH2]Br | 89.1
C-H: C[C](Br)CBr + [H] | 94.9
C-H: CC(Br)[CH]Br + [H] | 97.7
C-H: [CH2]C(Br)CBr + [H] | 100.2

**CN(C)C1=CC(c2ccc(Cl)cc2)C1**

C-N: [CH3] + C[N]C1=CC(c2ccc(Cl)cc2)C1 | 69.3
C-H: CN(C)C1=C[C](c2ccc(Cl)cc2)C1 + [H] | 79.8
C-H: [CH2]N(C)C1=CC(c2ccc(Cl)cc2)C1 + [H] | 91.2
C-H: CN(C)C1=CC(c2ccc(Cl)cc2)[CH]1 + [H] | 91.9
C-C: CN(C)C1=C[CH]C1 + Clc1cc[c]cc1 | 96.3
C-Cl: CN(C)C1=CC(c2cc[c]cc2)C1 + [Cl] | 97.3
C-N: C[N]C + Clc1ccc(C2C=[C]C2)cc1 | 101.3
C-H: CN(C)C1=CC(c2[c]cc(Cl)cc2)C1 + [H] | 112.6
C-H: CN(C)C1=[C]C(c2ccc(Cl)cc2)C1 + [H] | 113.5
C-H: CN(C)C1=CC(c2c[c]c(Cl)cc2)C1 + [H] | 114.1

**CSCOc1cccc(F)c1**

C-O: [CH2]SC + [O]c1cccc(F)c1 | 60.0
C-S: C[S] + [CH2]Oc1cccc(F)c1 | 71.3
C-S: [CH3] + Fc1cccc(OC[S])c1 | 74.4
C-H: CS[CH]Oc1cccc(F)c1 + [H] | 93.3
C-H: [CH2]SCOc1cccc(F)c1 + [H] | 95.1
C-O: CSC[O] + Fc1c[c]ccc1 | 99.7
C-H: CSCOc1c[c]cc(F)c1 + [H] | 112.9
C-H: CSCOc1[c]ccc(F)c1 + [H] | 113.0
C-H: CSCOc1[c]c(F)ccc1 + [H] | 113.9
C-H: CSCOc1cc[c]c(F)c1 + [H] | 116.1
C-F: CSCOc1c[c]ccc1 + [F] | 126.4

**CSCNC(=O)c1ccccc1**

C-S: C[S] + [CH2]NC(=O)c1ccccc1 | 67.3
C-S: [CH3] + O=C(NC[S])c1ccccc1 | 75.2
C-N: [CH2]SC + [NH]C(=O)c1ccccc1 | 87.8
C-H: CS[CH]NC(=O)c1ccccc1 + [H] | 91.1
C-H: [CH2]SCNC(=O)c1ccccc1 + [H] | 94.7
C-N: CSC[NH] + O=[C]c1ccccc1 | 96.4
C-C: CSCN[C]=O + [c]1ccccc1 | 101.3
N-H: CSC[N]C(=O)c1ccccc1 + [H] | 105.7
C-H: CSCNC(=O)c1[c]cccc1 + [H] | 110.7
C-H: CSCNC(=O)c1c[c]ccc1 + [H] | 112.8
C-H: CSCNC(=O)c1cc[c]cc1 + [H] | 112.9

**CN(C)c1ccc2cc(C(F)(F)F)oc2c1**

C-N: [CH3] + C[N]c1ccc2cc(C(F)(F)F)oc2c1 | 69.0
C-H: [CH2]N(C)c1ccc2cc(C(F)(F)F)oc2c1 + [H] | 90.3
C-N: C[N]C + FC(F)(F)c1cc2cc[c]cc2o1 | 95.2
C-H: CN(C)c1[c]cc2cc(C(F)(F)F)oc2c1 + [H] | 111.7
C-H: CN(C)c1c[c]c2cc(C(F)(F)F)oc2c1 + [H] | 113.4
C-H: CN(C)c1[c]c2oc(C(F)(F)F)cc2cc1 + [H] | 114.5
C-C: CN(C)c1ccc2c[c]oc2c1 + F[C](F)F | 115.7
C-F: CN(C)c1ccc2cc([C](F)F)oc2c1 + [F] | 116.8
C-H: CN(C)c1ccc2[c]c(C(F)(F)F)oc2c1 + [H] | 120.9